**Computed conformers (gas phase, atoms numbered as in the SMILES, hydrogens last, machine-learned potential, ±0.1 kcal/mol)**

C=C(/C=C\B(O)O)CC(C)=O:

conformer	shape	ΔE (kcal/mol)
1	C1-C2-C3-C4 -52°; C3-C4-B5-O6 144°; C4-B5-O6-H16 177°; C4-B5-O7-H17 1°; C1-C2-C8-C9 105°; hydrogen bond O7-H···O11 1.89 Å	0.00
2	C1-C2-C3-C4 -51°; C3-C4-B5-O6 138°; C4-B5-O6-H16 -3°; C4-B5-O7-H17 2°; C1-C2-C8-C9 107°; hydrogen bond O7-H···O11 1.91 Å	2.43
3	C1-C2-C3-C4 -53°; C3-C4-B5-O6 179°; C4-B5-O6-H16 179°; C4-B5-O7-H17 6°; C1-C2-C8-C9 124°	3.84

C=C(/C=C/B(O)O)Cc1ccccc1:

conformer	shape	ΔE (kcal/mol)
1	C1-C2-C3-C4 180°; C3-C4-B5-O6 177°; C4-B5-O6-H19 -1°; C4-B5-O7-H20 179°; C1-C2-C8-C9 -112°	0.00
2	C1-C2-C3-C4 180°; C3-C4-B5-O6 161°; C4-B5-O6-H19 -2°; C4-B5-O7-H20 -4°; C1-C2-C8-C9 -112°	2.48
3	C1-C2-C3-C4 -179°; C3-C4-B5-O6 0°; C4-B5-O6-H19 180°; C4-B5-O7-H20 180°; C1-C2-C8-C9 -111°	2.76
4	C1-C2-C3-C4 180°; C3-C4-B5-O6 0°; C4-B5-O6-H19 -180°; C4-B5-O7-H20 -180°; C1-C2-C8-C9 -87°	4.33
5	C1-C2-C3-C4 -33°; C3-C4-B5-O6 -1°; C4-B5-O6-H19 179°; C4-B5-O7-H20 -180°; C1-C2-C8-C9 121°	5.45